Isomers (calculated, gas phase, 298.15 K)

C10H10N4O (±0.7 kcal/mol):

| isomer | relative enthalpy (kcal/mol) |
| --- | --- |
| OCc1ccccc1/C=N/c1cn[nH]n1 | 54.7 |
| CNc1cnnc2cc(C(N)=O)ccc12 | 30.4 |
| NCc1cccc(/N=C/c2cnno2)c1 | 78.5 |
| Nc1ccc(-c2c[nH]c(=O)nc2N)cc1 | 0.0 |
| NNc1cncc2cccc(C(N)=O)c12 | 31.4 |
| COc1cnccc1/C=C/n1ccnn1 | 75.3 |

C4H9ClO2S (±0.18 kcal/mol):

| isomer | relative enthalpy (kcal/mol) |
| --- | --- |
| C[S@@](=O)[C@H](CO)CCl | 0.0 |
| C[S@@](=O)[C@@H](CO)CCl | 1.3 |

C9H14OS (±0.2 kcal/mol):

| isomer | relative enthalpy (kcal/mol) |
| --- | --- |
| C=CCC(=C)CO/C=C\SC | 0.3 |
| C=CCC(=C)CO/C=C/SC | 0.0 |

C15H23N5S2 (±0.3 kcal/mol):

| isomer | relative enthalpy (kcal/mol) |
| --- | --- |
| CN(c1ccncc1)[C@@H]1C[C@@H](CN[C@@H]2CS2)S[C@H]2NCN[C@@H]21 | 7.0 |
| CN(c1ccncc1)[C@@H]1C[C@@H](CN[C@H]2CS2)S[C@H]2NCN[C@H]21 | 0.0 |
| CN(c1ccncc1)[C@@H]1C[C@@H](CN[C@H]2CS2)S[C@@H]2NCN[C@@H]12 | 2.0 |
| CN(c1ccncc1)[C@@H]1C[C@@H](CN[C@@H]2CS2)S[C@H]2NCN[C@H]21 | 1.8 |

C6H9F (±0.17 kcal/mol):

| isomer | relative enthalpy (kcal/mol) |
| --- | --- |
| C=C/C=C(\C)CF | 0.0 |
| C=C/C=C(/C)CF | 0.8 |

C15H25N5O (±0.3 kcal/mol):

| isomer | relative enthalpy (kcal/mol) |
| --- | --- |
| NC[C@@H]1CC[C@@]2(N[C@@H]3CCCCN3)c3nc[nH]c3C[C@H]2O1 | 0.2 |
| NC[C@@H]1CC[C@@]2(N[C@H]3CCCCN3)c3nc[nH]c3C[C@@H]2O1 | 0.9 |
| NC[C@@H]1CC[C@@]2(N[C@@H]3CCCCN3)c3nc[nH]c3C[C@@H]2O1 | 1.5 |
| NC[C@@H]1CC[C@]2(N[C@@H]3CCCCN3)c3nc[nH]c3C[C@@H]2O1 | 0.0 |

C15H25N5O3 (±0.3 kcal/mol):

| isomer | relative enthalpy (kcal/mol) |
| --- | --- |
| C=C[C@@H](CCc1ncn(C=O)n1)[C@]1(NC)CCC[C@H]1N(O)CO | 0.0 |
| C=C[C@@H](CCc1ncn(C=O)n1)[C@@]1(NC)CCC[C@H]1N(O)CO | 3.8 |
| C=C[C@@H](CCc1ncn(C=O)n1)[C@]1(NC)CCC[C@@H]1N(O)CO | 5.2 |
| C=C[C@@H](CCc1ncn(C=O)n1)[C@@]1(NC)CCC[C@@H]1N(O)CO | 0.4 |

C5H11ClS (±0.3 kcal/mol):

| isomer | relative enthalpy (kcal/mol) |
| --- | --- |
| CSC(C)(C)CCl | 0.0 |
| CS[C@@H](C)CCCl | 2.0 |
| CSCCCCCl | 3.6 |